## Geometry and vibrations, computed (isolated molecules, Å, at the energy minimum)

### C#CN1CC[C@@H]2O[C@@H](CN)SC[C@@H]21, C9H14N2OS

Frequencies (harmonic, cm-1): 28, 81, 106, 127, 155, 175, 200, 254, 262, 290, 355, 363, 375, 430, 446, 487, 523, 549, 562, 612, 662, 668, 762, 775, 806, 848, 883, 895, 914, 930, 974, 1020, 1056, 1057, 1086, 1096, 1146, 1151, 1169, 1188, 1199, 1211, 1230, 1242, 1251, 1282, 1321, 1323, 1328, 1344, 1380, 1384, 1398, 1402, 1434, 1472, 1491, 1510, 1525, 1652, 2187, 2990, 2992, 2998, 3060, 3073, 3078, 3079, 3098, 3119, 3138, 3139, 3473, 3510, 3599
Zero-point energy: 142.1 kcal/mol
Entropy at 298.15 K (vibrations below 60 cm^-1 counted as 60): 464.0 J/(mol K)
Rotational constants (GHz): 1.404, 0.475, 0.373

27
C#CN1CC[C@@H]2O[C@@H](CN)SC[C@@H]21
H -0.372 -2.244 -0.031
H -1.358 2.390 -0.194
O 0.031 -0.039 -1.344
C -0.086 0.606 -0.084
H -3.125 0.946 1.311
H -1.680 1.611 2.096
H 1.096 -1.302 -2.448
C -2.051 -1.586 3.702
H 2.530 1.739 -3.577
C -0.123 -0.413 1.075
C -2.038 0.947 1.301
C 2.322 0.401 -2.043
H 3.267 -0.117 -2.212
H 0.743 1.300 0.058
S 1.940 -1.584 -0.198
C -1.442 1.316 -0.049
C -1.809 -1.023 2.661
H -2.050 0.898 -0.850
N -1.531 -0.414 1.492
H 0.517 -0.056 1.891
H 0.515 -2.439 1.490
C 1.289 -0.624 -1.619
H -2.287 -2.097 4.600
N 1.886 1.015 -3.291
H 2.484 1.105 -1.219
H 0.983 1.449 -3.156
C 0.352 -1.784 0.638

### C#CN1CC[C@@H]2O[C@H](CN)SC[C@H]21, C9H14N2OS

Frequencies (harmonic, cm-1): 47, 73, 93, 111, 129, 172, 214, 218, 270, 300, 322, 357, 369, 427, 446, 495, 522, 532, 567, 586, 657, 669, 749, 763, 826, 857, 878, 902, 907, 956, 962, 1000, 1049, 1056, 1096, 1139, 1153, 1164, 1173, 1191, 1213, 1233, 1235, 1259, 1266, 1281, 1301, 1313, 1350, 1366, 1376, 1389, 1405, 1417, 1425, 1482, 1484, 1507, 1536, 1676, 2188, 2976, 2994, 3001, 3050, 3055, 3056, 3076, 3099, 3105, 3121, 3138, 3472, 3506, 3588
Zero-point energy: 142.0 kcal/mol
Entropy at 298.15 K (vibrations below 60 cm^-1 counted as 60): 469.9 J/(mol K)
Rotational constants (GHz): 1.421, 0.457, 0.375

27
C#CN1CC[C@@H]2O[C@H](CN)SC[C@H]21
N -0.730 1.515 -1.429
C -0.149 -1.440 1.523
S -0.565 -2.293 -0.038
H 0.020 -3.279 2.597
C -0.047 0.684 0.584
H 0.675 -0.075 -1.284
H -1.383 1.644 -4.978
O 0.641 -0.282 1.338
H 0.754 -1.888 3.382
H 0.669 2.620 1.296
H -1.432 -1.218 -1.962
C -0.280 0.251 -0.854
H 1.760 1.746 0.216
C 0.627 -2.391 2.423
H -1.028 0.876 1.041
C 0.048 2.619 -0.815
H -2.229 -0.590 -0.508
N 1.936 -2.793 1.940
C 0.716 1.983 0.417
H 1.848 -3.284 1.061
H 2.486 -1.965 1.748
H -1.093 -1.153 2.000
H 0.784 3.007 -1.519
C -1.271 -0.885 -0.938
H -0.631 3.426 -0.548
C -0.954 1.563 -2.753
C -1.171 1.603 -3.940

### C#CN1CCC[C@@H](C[C@@H]2CCCN2)C1, C12H20N2

Frequencies (harmonic, cm-1): 31, 43, 68, 84, 100, 136, 194, 199, 257, 270, 313, 346, 389, 422, 430, 451, 489, 543, 600, 609, 652, 657, 660, 772, 797, 820, 830, 865, 873, 883, 908, 919, 954, 980, 988, 1012, 1019, 1036, 1047, 1081, 1102, 1102, 1125, 1133, 1162, 1193, 1212, 1222, 1235, 1256, 1265, 1278, 1308, 1315, 1320, 1326, 1341, 1347, 1354, 1370, 1378, 1392, 1396, 1401, 1411, 1423, 1461, 1482, 1488, 1490, 1495, 1497, 1505, 1510, 1521, 2176, 2995, 3007, 3016, 3024, 3033, 3040, 3041, 3048, 3053, 3055, 3066, 3066, 3085, 3092, 3108, 3113, 3116, 3122, 3463, 3473
Zero-point energy: 192.6 kcal/mol
Entropy at 298.15 K (vibrations below 60 cm^-1 counted as 60): 489.2 J/(mol K)
Rotational constants (GHz): 1.580, 0.332, 0.325

34
C#CN1CCC[C@@H](C[C@@H]2CCCN2)C1
H -0.097 2.059 1.116
C 2.773 -1.698 0.103
C -1.611 -0.786 -0.115
H -3.506 -0.252 0.769
C -0.727 -0.004 0.856
C -2.586 2.338 1.540
H 0.549 -1.530 1.647
H 4.601 -0.948 -0.824
H -1.217 -0.015 1.836
H 0.830 -1.681 -0.811
H -3.878 1.789 -0.573
H -3.514 2.937 3.521
C -2.903 1.306 -0.573
N -2.030 2.042 0.348
H 3.395 0.426 -2.372
H 1.279 0.058 1.645
C 1.434 -1.003 -0.200
H -3.616 -0.693 -0.933
H 3.205 -1.263 1.006
H 2.650 -2.766 0.279
C 0.660 -0.622 1.048
C -0.683 1.460 0.419
C 2.810 -0.387 -1.948
H -0.236 1.542 -0.572
H -1.674 -1.833 0.190
H -1.153 -0.764 -1.109
H 2.315 -0.904 -2.771
H 3.879 -2.284 -1.702
H -2.470 1.409 -1.571
H 2.184 0.856 -0.470
C -3.081 2.629 2.604
C -3.004 -0.167 -0.198
N 1.771 0.138 -1.058
C 3.652 -1.389 -1.125

### C#CN1CCC[C@@H](N(C)C(=O)O)[C@@]1(O)F, C9H13FN2O3

Frequencies (harmonic, cm-1): 57, 75, 85, 125, 134, 153, 167, 196, 232, 267, 290, 322, 332, 365, 390, 417, 427, 476, 501, 512, 544, 551, 593, 597, 623, 633, 663, 670, 754, 797, 826, 879, 921, 930, 977, 986, 1058, 1077, 1138, 1144, 1161, 1168, 1177, 1190, 1224, 1265, 1285, 1291, 1304, 1334, 1363, 1386, 1404, 1408, 1416, 1456, 1473, 1491, 1500, 1511, 1516, 1518, 1548, 1747, 2199, 3020, 3049, 3053, 3062, 3085, 3100, 3111, 3124, 3136, 3195, 3475, 3588, 3808
Zero-point energy: 141.6 kcal/mol
Entropy at 298.15 K (vibrations below 60 cm^-1 counted as 60): 494.6 J/(mol K)
Rotational constants (GHz): 1.071, 0.457, 0.383

28
C#CN1CCC[C@@H](N(C)C(=O)O)[C@@]1(O)F
C 0.897 2.485 -0.676
H 0.699 -1.375 2.372
H -0.831 0.342 1.265
N -0.313 -1.914 -0.078
C 1.291 0.189 1.010
H 1.647 2.753 0.065
H 1.339 1.830 -1.422
C 1.027 -2.222 0.436
N -0.238 1.813 -0.056
F 0.389 -0.407 -1.680
H 0.547 3.387 -1.161
H 2.393 -1.440 1.888
C -1.457 2.375 0.019
H 2.033 0.329 0.223
H -2.218 0.238 -0.566
O -2.472 1.787 0.371
C -0.492 -0.586 -0.602
O -1.482 3.676 -0.327
H -1.849 -4.674 -1.845
C -0.104 0.451 0.460
C 1.383 -1.238 1.532
H 0.993 -3.239 0.818
H 1.503 0.909 1.801
C -1.391 -3.860 -1.343
O -1.751 -0.438 -1.086
H 1.764 -2.185 -0.373
C -0.899 -2.916 -0.779
H -2.409 3.931 -0.267

### C#CN1CCC[C@@H]1C#CCO[C@@]1(OC)NC[C@H](C)C[C@H]1N, C16H25N3O2

Frequencies (harmonic, cm-1): 4, 16, 32, 43, 68, 71, 87, 129, 146, 151, 156, 179, 185, 194, 205, 215, 231, 246, 258, 288, 310, 329, 335, 352, 386, 404, 429, 433, 452, 473, 515, 535, 555, 562, 590, 612, 640, 659, 664, 683, 739, 766, 784, 828, 868, 876, 890, 918, 922, 926, 943, 963, 985, 993, 1006, 1027, 1034, 1053, 1090, 1096, 1102, 1106, 1126, 1140, 1148, 1158, 1162, 1184, 1187, 1192, 1200, 1217, 1218, 1250, 1253, 1259, 1297, 1307, 1312, 1321, 1331, 1334, 1345, 1350, 1366, 1368, 1382, 1400, 1405, 1410, 1414, 1419, 1472, 1481, 1484, 1487, 1491, 1503, 1506, 1506, 1507, 1509, 1520, 1534, 1674, 2185, 2304, 2969, 3026, 3027, 3031, 3039, 3043, 3052, 3071, 3073, 3080, 3082, 3089, 3095, 3096, 3102, 3102, 3110, 3111, 3128, 3141, 3150, 3471, 3491, 3556, 3568
Zero-point energy: 250.3 kcal/mol
Entropy at 298.15 K (vibrations below 60 cm^-1 counted as 60): 646.4 J/(mol K)
Rotational constants (GHz): 0.737, 0.142, 0.130

46
C#CN1CCC[C@@H]1C#CCO[C@@]1(OC)NC[C@H](C)C[C@H]1N
H 0.321 1.262 -0.107
H 6.498 -0.394 -1.287
C 0.676 -1.729 0.173
H 0.104 1.848 1.545
H -3.207 1.442 0.281
H 3.984 0.475 -2.414
C -1.446 -0.622 0.071
C -0.409 1.437 0.680
C 3.973 0.751 0.552
H 1.479 3.932 -1.474
H -1.650 0.593 -1.526
H -4.655 -1.076 -0.585
H -6.156 0.830 -0.029
C -4.355 -0.362 0.186
C 2.228 3.222 -1.231
O -1.021 0.228 1.113
C 4.740 0.843 -1.717
H -3.344 -0.398 2.074
C 5.453 -0.315 -0.998
C -5.600 0.305 0.749
H 5.422 1.493 -2.261
C -3.585 -1.103 1.275
C 5.292 -0.015 0.497
N -2.583 -2.834 -0.138
H -1.727 -2.101 1.603
C -2.290 -1.718 0.750
H -4.197 -1.900 1.698
O -0.332 -1.137 -0.632
C -3.431 0.661 -0.459
H -2.919 -2.462 -1.019
H -1.723 -3.316 -0.368
H -5.333 1.030 1.520
H -6.264 -0.432 1.199
H 4.965 -1.256 -1.241
H 6.085 0.644 0.847
H 0.294 -1.984 1.161
N -2.231 -0.004 -0.954
C 2.810 -0.145 0.456
H -3.924 1.137 -1.307
H 3.886 1.378 1.439
H -1.158 2.154 0.335
C 3.111 2.450 -0.941
H 5.276 -0.911 1.111
H 0.976 -2.651 -0.326
C 1.848 -0.863 0.328
N 4.114 1.614 -0.628

### C#CN1CCC[C@@H]2N[C@@]3(O[C@@](C)(C#C)CC)CC[C@H]3[C@@H]2CC1, C19H28N2O

Frequencies (harmonic, cm-1): 26, 36, 62, 64, 98, 104, 116, 136, 138, 155, 167, 181, 202, 225, 240, 247, 259, 270, 276, 302, 313, 325, 344, 379, 380, 389, 413, 438, 459, 482, 510, 515, 537, 551, 607, 622, 636, 641, 667, 667, 669, 694, 726, 736, 753, 783, 804, 812, 830, 840, 876, 887, 904, 924, 941, 957, 968, 992, 1011, 1020, 1030, 1036, 1045, 1053, 1078, 1080, 1085, 1105, 1115, 1129, 1142, 1155, 1160, 1170, 1192, 1216, 1221, 1229, 1230, 1237, 1244, 1257, 1269, 1273, 1300, 1302, 1315, 1333, 1336, 1341, 1349, 1361, 1374, 1385, 1391, 1403, 1404, 1410, 1418, 1420, 1425, 1465, 1476, 1484, 1486, 1490, 1490, 1492, 1500, 1505, 1508, 1508, 1512, 1518, 2159, 2179, 3005, 3026, 3026, 3028, 3032, 3040, 3041, 3045, 3050, 3052, 3065, 3068, 3072, 3077, 3084, 3098, 3102, 3104, 3114, 3121, 3122, 3128, 3138, 3142, 3148, 3457, 3473, 3485
Zero-point energy: 275.1 kcal/mol
Entropy at 298.15 K (vibrations below 60 cm^-1 counted as 60): 636.6 J/(mol K)
Rotational constants (GHz): 0.502, 0.182, 0.162

50
C#CN1CCC[C@@H]2N[C@@]3(O[C@@](C)(C#C)CC)CC[C@H]3[C@@H]2CC1
H 2.648 4.406 -1.273
H -2.390 -2.475 2.360
H -1.486 -4.777 2.665
H 0.979 3.904 -1.085
C -1.378 -0.304 0.512
H 2.067 3.508 1.021
C 2.388 2.863 0.198
C -1.156 -2.755 0.650
C 0.106 1.089 -2.103
H 0.586 -0.697 0.296
O -1.621 -1.577 -0.030
C -0.520 1.592 -0.795
C -2.669 1.449 0.684
C 0.336 1.311 0.472
H -1.934 -3.833 -1.033
H -1.940 0.414 2.554
H 5.200 0.937 -2.876
H -2.273 2.386 1.073
H -2.372 0.512 -1.316
C -2.377 0.219 1.576
C 2.003 3.538 -1.118
H -1.654 -4.846 0.389
C -0.880 -3.909 2.918
H 2.253 1.049 1.313
H 2.415 -3.406 -0.278
N 2.094 2.668 -2.286
C 0.874 2.148 -2.891
C 0.260 -3.000 0.302
C 1.846 1.453 0.384
H 0.160 -4.142 2.695
N 0.017 -0.073 0.860
C -1.804 0.844 -0.449
H 0.746 0.221 -1.923
H -0.024 1.971 1.269
H -3.716 1.595 0.428
C 1.405 -3.222 -0.007
H -3.237 -0.438 1.680
C -1.332 -2.662 2.169
H 2.227 0.815 -0.417
H 0.215 3.001 -3.073
H -3.041 -3.733 0.348
H 1.156 1.743 -3.862
H -0.965 -3.748 3.991
H -0.693 0.739 -2.761
H 3.476 2.809 0.249
C 4.277 1.417 -2.673
C -2.002 -3.873 0.052
H -0.739 2.660 -0.887
C 3.238 2.009 -2.494
H -0.769 -1.798 2.523